Calculated enthalpies of isomers (isolated molecules, 298.15 K)

C5H10BrNO2 (±1.7 kJ/mol)

| isomer | relative enthalpy (kJ/mol) |
| --- | --- |
| N[C@@H](Br)CCCC(=O)O | 0.0 |
| CC(=O)NC[C@@H](O)CBr | 25.1 |
| CC(=O)N[C@@H](Br)CCO | 34.7 |
| CN(C)[C@@H](Br)CC(=O)O | 45.7 |
| CO[C@@H](Br)CCC(N)=O | 50.9 |
| COC(=O)C[C@@H](N)CBr | 56.1 |
| COCC[C@@H](Br)C(N)=O | 76.9 |
| COC(=O)[C@@H](Br)CCN | 78.6 |
| COC/N=C(\CBr)OC | 203.1 |
| CC[C@@H](Br)CC[N+](=O)[O-] | 311.5 |
| O=[N+]([O-])CCCCCBr | 322.7 |
| CCCC[C@@H](Br)[N+](=O)[O-] | 338.1 |

C9H15F3O (±2 kJ/mol)

| isomer | relative enthalpy (kJ/mol) |
| --- | --- |
| CC[C@H]1CC[C@H](OC(F)(F)F)CC1 | 0.0 |
| C[C@@H]1CC[C@@H](C(F)(F)F)[C@H](CO)C1 | 5.3 |
| OCC[C@@H]1CCC[C@H](C(F)(F)F)C1 | 8.9 |
| OCC[C@H]1CC[C@H](C(F)(F)F)CC1 | 9.2 |
| CC(C)[C@@H]1CC[C@H](OC(F)(F)F)C1 | 18.6 |
| CC(C)[C@@H]1CCC[C@H](C(F)(F)F)O1 | 31.0 |
| CC(C)(C)[C@@H]1C[C@@H](C(F)(F)F)CO1 | 36.8 |
| CC(C)(C)[C@@H](CC=O)CC(F)(F)F | 43.8 |
| FC(F)(F)OC1CCCCCCC1 | 46.9 |
| CC[C@@H]1CCOC[C@H]1CC(F)(F)F | 50.5 |
| CC[C@@H]1CCCC[C@@H](C(F)(F)F)O1 | 51.7 |
| CO[C@@H]1CCCCC[C@H]1C(F)(F)F | 73.2 |

C8H12O5S (±1 kJ/mol)

| isomer | relative enthalpy (kJ/mol) |
| --- | --- |
| C=C[C@@H](OC(C)=O)OC(=O)C[S@@](C)=O | 0.0 |
| C=C[C@@H](OC(C)=O)OC(=O)C[S@](C)=O | 2.4 |